# Deprotonation enthalpies, calculated (gas phase, 298.15 K, ±1.9 kJ/mol)

## N#Cc1cc(N)n[nH]1

ion formed: atom | deprotonation enthalpy (kJ/mol)
N#Cc1cc(N)n[n-]1: N | 1406
N#Cc1cc([NH-])n[nH]1: N | 1508

## C=CC(OC=N)C(N)=O

C=CC(OC=N)C([NH-])=O: N | 1471
C=C[C-](OC=N)C(N)=O: C | 1472

## CC(=O)CCOO

CC(=O)[CH-]COO: C | 1464
[CH2-]C(=O)CCOO: C | 1468
CC(=O)CCO[O-]: O | 1505

## OCc1csnc1Cl

[O-]Cc1csnc1Cl: O | 1509